Tautomers, computed (isolated molecules, 298.15 K, ±0.4 kcal/mol):

tautomer A,tautomer B,ΔH (A to B) (kcal/mol),ΔG (A to B) (kcal/mol)
CC(=O)NCOCN,C=C(O)NCOCN,25.3,26.8
CC(=O)NCOCN,CC(O)=NCOCN,12.3,12.8